# Computed geometry (isolated molecules, Å, at the energy minimum)

## CC(C)(C)/C=C/C1CC1, C9H16

25
C9H16
C -0.6237 -0.2488 -2.3110
C -0.4808 -1.0032 -0.9859
C 0.7022 -1.9594 -1.0749
C -1.7611 -1.8046 -0.7315
C -0.3279 0.0044 0.1240
C 0.6969 0.1175 0.9705
C 0.8100 1.1378 2.0397
C 0.0712 2.4400 1.9712
C 1.5624 2.4179 1.7734
H -0.7936 -0.9488 -3.1304
H -1.4670 0.4424 -2.2757
H 0.2773 0.3250 -2.5285
H 1.6320 -1.4228 -1.2653
H 0.8181 -2.5310 -0.1538
H 0.5467 -2.6648 -1.8919
H -1.6854 -2.3677 0.1988
H -2.6255 -1.1432 -0.6585
H -1.9395 -2.5072 -1.5470
H -1.1612 0.6955 0.2254
H 1.5308 -0.5721 0.8965
H 0.9511 0.7329 3.0340
H -0.3114 2.8489 2.8934
H -0.5395 2.6312 1.1024
H 2.1906 2.8134 2.5569
H 1.9274 2.5667 0.7682

Rotational constants (GHz): 3.274, 0.772, 0.756

## CC(C)(C)/C=C/C1CCC1, C10H18

28
C10H18
C 0.1153 -1.1007 -2.3319
C -0.6742 0.1377 -1.9266
C -2.1644 -0.1046 -2.1849
C -0.2128 1.3314 -2.7681
C -0.4957 0.4847 -0.4717
C 0.2433 -0.1633 0.4311
C 0.3740 0.2378 1.8558
C 1.7943 0.4136 2.4534
C 1.2744 -0.2014 3.7695
C 0.1189 -0.8236 2.9576
H -0.2085 -1.9774 -1.7704
H 1.1838 -0.9608 -2.1658
H -0.0370 -1.3042 -3.3924
H -2.7543 0.7693 -1.9058
H -2.5230 -0.9554 -1.6056
H -2.3399 -0.3079 -3.2426
H -0.7626 2.2336 -2.4964
H 0.8496 1.5231 -2.6176
H -0.3819 1.1381 -3.8285
H -1.0432 1.3678 -0.1462
H 0.8014 -1.0482 0.1382
H -0.2237 1.1294 2.0546
H 2.2124 1.4177 2.4748
H 2.4984 -0.2556 1.9577
H 1.9339 -0.8718 4.3152
H 0.9099 0.5684 4.4481
H 0.3840 -1.8170 2.5941
H -0.8723 -0.8606 3.4046

Rotational constants (GHz): 3.126, 0.539, 0.524

## CC(C)(C)/C=C/CC(=O)O, C8H14O2

24
C8H14O2
C -1.1493 0.6718 2.0273
C -1.2399 0.5830 0.5007
C -0.9355 1.9481 -0.1035
C -2.6579 0.1570 0.1097
C -0.2783 -0.4785 0.0351
C 0.7591 -0.3164 -0.7843
C 1.6638 -1.4365 -1.1855
C 3.1122 -1.1463 -0.8905
O 3.5702 -0.0858 -0.5590
O 3.8778 -2.2449 -1.0687
H -1.8745 1.3918 2.4095
H -0.1532 0.9875 2.3365
H -1.3580 -0.2953 2.4869
H 0.0658 2.2860 0.1640
H -1.0118 1.9255 -1.1909
H -1.6503 2.6825 0.2688
H -3.3869 0.8775 0.4835
H -2.7596 0.0945 -0.9739
H -2.9008 -0.8194 0.5313
H -0.4713 -1.4726 0.4348
H 0.9958 0.6586 -1.1895
H 1.3902 -2.3705 -0.6953
H 1.6073 -1.6261 -2.2613
H 4.7853 -1.9716 -0.8857

Rotational constants (GHz): 2.998, 0.527, 0.508

## CC(C)(C)/C=C\CC(=O)O, C8H14O2

24
C8H14O2
C -0.2562 0.4026 1.5757
C 0.0433 -0.9050 0.8356
C -1.2611 -1.6083 0.4463
C 0.8137 -1.8239 1.7860
C 0.9139 -0.6663 -0.3848
C 0.7025 0.1185 -1.4460
C -0.4870 0.9995 -1.7157
C -0.1227 2.4550 -1.5820
O -0.5639 3.2159 -0.7622
O 0.7898 2.8279 -2.5039
H 0.6712 0.8966 1.8662
H -0.8292 1.1069 0.9765
H -0.8255 0.1892 2.4822
H -1.8710 -1.0032 -0.2221
H -1.0523 -2.5536 -0.0549
H -1.8506 -1.8185 1.3403
H 1.7459 -1.3562 2.1052
H 1.0558 -2.7705 1.3011
H 0.2197 -2.0388 2.6746
H 1.8462 -1.2228 -0.3951
H 1.4709 0.1510 -2.2087
H -0.8256 0.8371 -2.7407
H -1.3127 0.8095 -1.0419
H 0.9851 3.7575 -2.3317

Rotational constants (GHz): 2.557, 0.691, 0.647